Calculated geometry (gas phase, Å, at the energy minimum)

**O=[N+]([O-])c1cc(C[C@@H]2CCC[C@H]3CCCC[C@H]32)ccn1, C16H22N2O2**

42
O=[N+]([O-])c1cc(C[C@@H]2CCC[C@H]3CCCC[C@H]32)ccn1
C 2.5125 -0.1360 -0.4360
H 3.3149 -0.3537 -1.1419
H -0.0846 -0.8861 2.1863
H 2.0834 -4.0563 0.6530
C -1.0746 2.5458 -2.5246
H 2.0768 -0.9795 1.5186
N -1.7248 5.1495 0.6526
O -1.7397 6.3380 0.4112
N -1.2781 4.7673 -1.6457
H -2.1441 0.2118 -0.4453
H -1.3711 -0.0246 -2.0083
H -0.8757 -1.9455 -0.5506
C -0.7282 -1.4825 1.5321
C 2.3092 -1.3334 0.5119
H 0.4958 -4.5574 2.5020
H 0.1326 0.6381 0.5471
C 1.2371 0.2061 -1.2171
H -0.8935 4.3882 -3.6256
H 0.4364 -4.2302 0.0750
H 3.2317 -1.9100 0.5947
C 1.1743 -2.2181 0.0036
C -0.0011 0.0195 -0.3491
H 2.8299 0.7372 0.1358
H -1.2330 -2.8576 3.1135
C -1.4923 4.2042 -0.4766
C -1.0702 3.9294 -2.6622
C -1.3036 1.9773 -1.2746
C -1.2801 0.4942 -1.0512
C 1.0952 -3.5916 0.6722
H -1.7082 2.4951 0.7944
H 1.2953 1.2325 -1.5834
C -1.5214 2.8483 -0.2078
H -0.9005 1.9179 -3.3876
O -1.8861 4.6447 1.7578
H 1.2247 -2.9799 2.7399
H 1.1475 -0.4331 -2.1003
C -0.8253 -2.8905 2.1023
H -1.7066 -0.9950 1.5382
H -1.5153 -3.4878 1.4983
C -0.1557 -1.4487 0.1122
C 0.5489 -3.5473 2.0938
H 1.3679 -2.4002 -1.0584

Rotational constants (GHz): 0.695, 0.157, 0.144

**O=[N+]([O-])c1cc(CCO)cc2ccccc12, C12H11NO3**

27
O=[N+]([O-])c1cc(CCO)cc2ccccc12
C -0.7933 0.3576 -1.3371
H -3.8839 -2.7323 0.2157
O -2.3232 0.1284 -3.0535
C -2.5454 -1.2964 -0.5892
C -2.8980 -2.2950 0.2820
C -1.9930 -2.7606 1.2585
H 1.2344 1.7505 2.0578
H 1.6096 -0.9624 1.3518
H -0.0439 -2.5440 2.1028
C 2.5651 2.3840 0.7965
O 2.1218 2.1134 2.1126
H -3.2448 -0.9621 -1.3373
H 0.7138 1.7501 -1.8409
C 1.3435 0.4515 -0.2171
H 1.9030 3.1016 0.3023
H 3.3745 0.4335 0.4419
O -1.5618 2.1095 -2.6162
H 3.5444 2.8461 0.9006
C -1.2573 -0.7072 -0.5172
H 3.0929 1.3792 -1.0220
C 0.9364 -0.5786 0.5947
C -0.3489 -1.1636 0.4777
C 0.4392 0.9316 -1.1906
H -2.2882 -3.5529 1.9312
N -1.6301 0.9058 -2.4119
C 2.6792 1.1159 -0.0465
C -0.7461 -2.2036 1.3537

Rotational constants (GHz): 0.687, 0.439, 0.289

**O=[N+]([O-])c1cc(CNc2ccc3nccnc3c2)c(O)nn1, C13H10N6O3**

32
O=[N+]([O-])c1cc(CNc2ccc3nccnc3c2)c(O)nn1
N -1.2275 -1.5962 0.6866
H -0.9165 -2.0425 2.6804
H 0.5655 -1.8154 1.7780
O -1.2793 4.5574 2.0797
C 1.0574 -0.4284 -1.9909
N -1.5874 3.4409 1.7209
C 0.3782 0.3414 3.4810
C -0.9007 -1.5070 -2.9641
C -1.0664 1.0228 1.7627
H 1.5240 -0.2130 4.8423
C 2.6696 0.4360 -3.3297
C 1.9451 0.0293 -4.4738
H 2.3345 0.2311 -5.4633
C -1.3798 -1.7510 -1.7109
H -1.8923 -2.3486 0.6946
N 0.4962 1.5639 3.9663
H -1.4440 -1.8116 -3.8469
C 0.3354 -0.8350 -3.1375
N 0.7941 -0.5987 -4.3922
O 1.0493 -0.6324 4.1129
C 0.5495 -0.6929 -0.6983
C -0.3977 -0.0118 2.3623
O -2.4403 3.1638 0.8857
N 2.2493 0.2192 -2.1048
H -1.6941 0.8771 0.8983
C -0.4580 -1.4426 1.8946
H 1.1384 -0.3577 0.1430
H -2.3289 -2.2551 -1.5798
C -0.6536 -1.3465 -0.5527
H 3.6156 0.9503 -3.4441
C -0.8865 2.2865 2.3281
N -0.1491 2.5665 3.3716

Rotational constants (GHz): 0.430, 0.168, 0.151

**O=[N+]([O-])c1cc(Cc2cnncn2)c(OC(F)(F)F)cn1, C10H6F3N5O3**

27
O=[N+]([O-])c1cc(Cc2cnncn2)c(OC(F)(F)F)cn1
H 2.4945 0.4754 -2.0388
O -1.0576 0.8858 -4.8577
C -0.6507 0.9031 -2.5745
N -1.8929 -1.3629 1.2021
N 0.6224 0.7367 -2.8399
F 3.5974 0.2438 1.7395
F 3.7115 1.3357 -0.1103
O -2.7161 1.2928 -3.5176
H -0.2311 1.4351 1.8248
O 1.7778 0.5158 0.6333
N -1.5423 1.0374 -3.7566
C -1.9257 -2.5979 1.7126
H 0.6251 -0.4223 3.1872
C 3.1166 0.3267 0.5175
F 3.4092 -0.7907 -0.1371
C 0.9873 0.6485 -0.4926
C 1.4506 0.6105 -1.8033
N -0.2245 -2.2861 3.1968
C -0.9762 -0.5656 1.7296
C -0.1366 -1.0444 2.7382
C -0.3694 0.8288 -0.2239
H -1.8794 1.2742 1.2003
C -1.2183 0.9590 -1.3121
H -2.6624 -3.2797 1.3128
C -0.8825 0.8374 1.1900
H -2.2809 1.0934 -1.1903
N -1.1459 -3.0904 2.6697

Rotational constants (GHz): 0.356, 0.246, 0.161